**Conformers of N#C/C=N\OC(=O)COc1ccccc1, calculated (gas phase, atoms numbered as in the SMILES, hydrogens last, ±0.004 eV)**

conformer	shape	ΔE (eV)
1	C3-N4-O5-C6 174°; N4-O5-C6-O7 2°; O5-C6-C8-O9 21°; C6-C8-O9-C10 66°; C8-O9-C10-C11 -170°	0.000
2	C3-N4-O5-C6 177°; N4-O5-C6-O7 -5°; O5-C6-C8-O9 168°; C6-C8-O9-C10 -73°; C8-O9-C10-C11 -2°	0.020
3	C3-N4-O5-C6 -178°; N4-O5-C6-O7 0°; O5-C6-C8-O9 175°; C6-C8-O9-C10 -75°; C8-O9-C10-C11 -179°	0.021
4	C3-N4-O5-C6 -180°; N4-O5-C6-O7 -1°; O5-C6-C8-O9 180°; C6-C8-O9-C10 -180°; C8-O9-C10-C11 0°	0.046